# Computed geometry (isolated molecules, Å, at the energy minimum)

11
C3H5ClFN
H 1.94 -0.12 -1.79
N 0.80 -1.01 -0.31
H -1.29 0.81 -0.06
H 0.22 0.33 -1.82
C -0.13 -0.92 0.54
Cl 1.49 1.63 -0.32
H -0.55 0.93 1.55
C -1.03 0.25 0.84
H -0.34 -1.80 1.15
C 1.08 0.11 -1.18
F -2.19 -0.23 1.40

Structure: FC/C=N\CCl

34
C9H19N3O3
H 0.82 -0.49 0.89
H -2.68 -3.52 0.89
C 1.38 2.65 1.25
O 1.48 2.91 2.61
O -1.46 1.41 -0.49
H 2.50 2.16 -1.13
H 1.06 1.53 -2.74
H 3.00 0.54 -0.70
N 2.41 1.75 0.90
H -0.42 -3.49 -1.03
C -0.31 -3.28 0.05
C -0.15 1.84 -0.33
H 2.40 0.97 1.54
H -2.80 0.02 0.00
H 0.74 -3.08 0.25
C -2.54 -2.57 0.37
N -1.15 -2.17 0.48
H -0.07 2.76 -0.93
C 0.58 -0.54 -0.18
C 2.27 1.31 -0.48
H -1.60 0.32 1.27
H -2.86 -2.70 -0.67
C -0.88 -0.96 -0.30
H 1.48 3.56 0.64
H 1.24 -1.26 -0.65
H -1.12 -1.14 -1.36
H -0.59 -4.17 0.60
C -1.75 0.19 0.20
H 0.63 3.26 2.89
C 0.86 0.81 -0.84
N 0.80 0.66 -2.29
H -0.14 0.45 -2.58
O 0.06 2.14 1.04
H -3.20 -1.84 0.84

Structure: CN(C)[C@H]1CO[C@H]2O[C@@H](O)NC[C@@]2(N)C1

34
C9H19N3O3
H 2.39 3.48 1.09
H 2.03 1.99 1.99
C -1.81 -2.80 0.06
H -1.26 -1.42 1.41
H 0.35 4.31 1.17
O -1.50 -2.35 -1.27
N -0.90 -2.30 1.05
N 1.46 -1.92 -1.65
C 2.06 2.45 0.98
C 0.20 1.09 0.24
H -0.04 0.71 1.26
H -1.06 3.50 0.52
C 0.56 -1.24 -0.72
O -3.11 -2.47 0.39
C -0.86 -1.12 -1.31
C -0.13 3.34 1.06
H 1.58 -1.38 -2.49
H -3.21 -1.53 0.18
C 0.45 -2.13 0.54
H -1.86 1.74 -0.12
H 0.84 -3.12 0.29
N 0.76 2.44 0.33
H -0.37 2.96 2.06
H 1.08 -1.74 1.34
H 2.07 -0.01 0.11
C 1.15 0.14 -0.45
H -0.88 1.49 -1.57
H 2.80 1.92 0.39
H 1.43 0.60 -1.41
C -1.10 1.11 -0.57
O -1.67 -0.18 -0.63
H -0.79 -0.84 -2.37
H 1.07 -2.82 -1.92
H -1.75 -3.88 0.01

Structure: CN(C)[C@H]1CO[C@@H]2O[C@H](O)NC[C@]2(N)C1

48
C16H24N6O2
C 2.39 3.37 0.47
C -0.53 -0.39 -0.14
C -0.79 -4.24 -0.72
C 1.62 2.43 1.15
H 1.53 -2.02 -1.11
H -1.75 3.23 3.00
H 0.54 -2.86 -2.32
N -0.00 -3.18 -0.35
H -2.43 2.13 0.97
H 0.91 -2.20 1.22
N 0.39 4.61 0.02
H -0.46 -3.19 1.69
C 0.24 2.64 1.23
H -1.90 -1.57 0.82
H -1.37 -1.43 -1.82
H 0.34 -0.73 -3.51
C 2.23 1.26 1.71
N -0.33 3.71 0.67
C 1.71 4.45 -0.08
H -2.23 -4.45 0.88
N -0.92 -1.33 0.91
C 0.51 -2.31 -1.39
H -1.87 1.61 3.72
H 2.23 5.22 -0.63
O -0.95 -4.55 -1.89
C -0.09 -2.51 0.94
N -1.85 1.31 1.10
C -1.21 2.31 3.22
O 1.84 1.46 -3.34
H 2.19 -0.02 -1.93
H -2.43 0.43 -0.67
C -1.50 0.77 -0.21
H 2.03 0.88 -4.08
H 1.19 1.35 -1.45
C 1.39 0.65 -2.26
H -1.90 -5.91 -0.06
H 0.46 -0.03 0.15
H 3.46 3.25 0.36
C -1.45 -5.03 0.39
H -1.08 1.54 -0.88
N 2.71 0.30 2.14
H -0.73 -5.33 1.15
C 0.14 -0.13 -2.62
C -0.38 -1.07 -1.52
C -0.71 1.68 1.93
H -0.17 0.77 2.16
H -0.38 2.55 3.88
H -0.63 0.59 -2.91

Structure: CC(=O)N1CN[C@H](CN[C@H](C)c2nnccc2C#N)[C@@H](CCO)C1

48
C16H24N6O2
H -2.18 5.12 0.78
H -2.36 0.95 -2.32
C -1.72 0.42 0.30
O -0.96 3.94 2.57
C -2.76 1.22 1.09
C -2.11 -0.10 -2.16
C -0.82 -0.35 1.28
N 1.22 -0.02 -0.03
C -2.47 4.08 0.73
H -3.50 -0.44 -0.59
C 0.36 -1.02 0.60
H 2.55 -3.46 -3.69
C 3.02 -4.24 -1.73
H -2.00 0.59 3.54
H -2.14 -1.53 -0.59
C 2.80 -1.76 -0.77
H -3.55 3.99 0.80
C 2.70 -3.24 -2.65
O -0.72 -0.32 -2.37
H 3.06 0.34 -0.85
H -2.69 -0.71 -2.85
H 0.83 0.19 -0.94
H -3.43 0.53 1.60
C -2.42 -0.48 -0.73
N -2.12 2.06 2.09
C 2.63 -0.38 -0.15
H 4.40 -0.50 1.08
H -3.37 1.83 0.42
H -1.08 1.14 -0.22
N 3.10 -2.77 0.03
H 0.41 1.09 1.97
N 1.95 -0.01 -3.73
H -1.43 -1.14 1.75
H 0.02 -1.77 -0.11
C -1.77 3.36 1.87
H -0.45 0.04 -3.22
C 2.58 -1.96 -2.15
C 3.35 -0.25 1.18
H 3.26 0.78 1.52
C -1.32 1.27 3.02
N -0.30 0.49 2.36
H 0.93 -1.54 1.37
N 3.21 -4.01 -0.44
H -2.15 3.67 -0.23
H -0.86 1.95 3.73
C 2.24 -0.88 -3.02
H 3.12 -5.27 -2.04
H 2.92 -0.90 1.93

Structure: CC(=O)N1CN[C@H](CN[C@@H](C)c2nnccc2C#N)[C@@H](CCO)C1

13
C3H7NO2
H 1.56 -0.09 1.37
O -0.33 -1.11 -0.91
C 0.73 0.81 -0.44
H -2.16 0.70 -1.44
C -0.13 -1.20 0.52
H -1.09 -1.30 1.01
O -1.54 0.81 -0.72
H -0.02 0.68 1.60
N -0.34 0.24 -1.27
H 0.47 -2.09 0.68
H 0.61 1.88 -0.40
C 0.59 0.10 0.91
H 1.66 0.55 -0.93

Structure: ON1CCCO1